## Reaction enthalpies from bond strengths, calculated (gas phase, 298.15 K, bond dissociation enthalpies in kJ/mol, ±2 kJ/mol)

NC(=O)C1COC1=O + methane, C -> CC(=O)C1COC1=O + ammonia, N
Broken: C-N in NC(=O)C1COC1=O 432.9, C-H in methane, C 438.0
Formed: C-C in CC(=O)C1COC1=O 369.9, N-H in ammonia, N 448.6
ΔH = 870.9 - 818.5 = 52.4 kJ/mol